Horse cut from potassium bromide, K29Br29, heated, 1.5 ps at each temperature, calculated

| temperature (K) | bonds left from before heating | pieces | outcome |
| --- | --- | --- | --- |
| 300 | 98% | 1 | bends but holds |
| 700 | 93% | 1 | bends but holds |
| 1100 | 82% | 1 | rearranges |
| 1600 | 66% | 1 | loses its order |
| 2200 | 49% | 2 | loses its order and sheds a piece |

Pieces at the end of 2200 K: K27Br27 and K2Br2

* * *

Ring cut from different solids and heated, 1.5 ps at each temperature

| cut from | atoms | 300 K | 700 K | 1100 K | 1600 K | 2200 K |
| --- | --- | --- | --- | --- | --- | --- |
| silicon carbide | C16H64Si16 | holds its shape | holds its shape | bends but holds | bends but holds | bends but holds |
| copper chloride | Cu16Cl16 | loses its shape without heat | loses its shape without heat | loses its shape without heat | loses its shape without heat | loses its shape without heat |
| germanium | Ge68H80 | holds its shape | holds its shape | holds its shape | holds its shape | holds its shape |
| potassium bromide | K23Br23 | loses its shape without heat | loses its shape without heat | loses its shape without heat | loses its shape without heat | loses its shape without heat |
| copper | Cu46 | loses its shape without heat | loses its shape without heat | loses its shape without heat | loses its shape without heat | loses its shape without heat |
| silver | Ag60 | loses its shape without heat | loses its shape without heat | loses its shape without heat | loses its shape without heat | loses its shape without heat |
| potassium bromide | K27Br27 | loses its shape without heat | loses its shape without heat | loses its shape without heat | loses its shape without heat | loses its shape without heat |
| silver | Ag66 | loses its shape without heat | loses its shape without heat | loses its shape without heat | loses its shape without heat | loses its shape without heat |
| germanium | Ge65H84 | holds its shape | holds its shape | holds its shape | holds its shape | loses a piece |
| diamond | C34H66 | holds its shape | holds its shape | bends but holds | bends but holds | folds up |
| zinc oxide | Zn14O14 | loses its shape without heat | loses its shape without heat | loses its shape without heat | loses its shape without heat | loses its shape without heat |
| lithium fluoride | Li18F18 | loses its shape without heat | loses its shape without heat | loses its shape without heat | loses its shape without heat | loses its shape without heat |
| calcium oxide | Ca16O16 | loses its shape without heat | loses its shape without heat | loses its shape without heat | loses its shape without heat | loses its shape without heat |
| copper | Cu42 | loses its shape without heat | loses its shape without heat | loses its shape without heat | loses its shape without heat | loses its shape without heat |
| calcium oxide | Ca22O22 | loses its shape without heat | loses its shape without heat | loses its shape without heat | loses its shape without heat | loses its shape without heat |
| gold | Au52 | loses its shape without heat | loses its shape without heat | loses its shape without heat | loses its shape without heat | loses its shape without heat |
| germanium | Ge62H94 | holds its shape | holds its shape | holds its shape | holds its shape | loses a piece |
| zinc oxide | Zn19O19 | loses its shape without heat | loses its shape without heat | loses its shape without heat | loses its shape without heat | loses its shape without heat |
| zinc oxide | Zn15O15 | bends but holds | loses a piece | bends but holds | loses a piece | loses a piece |
| silicon carbide | C20H66Si20 | holds its shape | bends but holds | bends but holds | bends but holds | holds its shape |
| germanium | Ge46H82 | holds its shape | bends but holds | bends but holds | loses a piece | loses a piece |
| gold | Au60 | loses its shape without heat | loses its shape without heat | loses its shape without heat | loses its shape without heat | loses its shape without heat |
| germanium | Ge59H92 | holds its shape | holds its shape | holds its shape | bends but holds | bends but holds |
| lithium fluoride | Li31F31 | bends but holds | bends but holds | loses its order | loses its order | loses its order |
| potassium bromide | K18Br18 | loses its shape without heat | loses its shape without heat | loses its shape without heat | loses its shape without heat | loses its shape without heat |
| germanium | Ge40H78 | holds its shape | holds its shape | bends but holds | bends but holds | folds up |
| zinc oxide | Zn18O18 | holds its shape | bends but holds | holds its shape | bends but holds | bends but holds |
| diamond | C75H98 | holds its shape | holds its shape | holds its shape | holds its shape | holds its shape |
| zinc sulfide | Zn20S20 | loses its shape without heat | loses its shape without heat | loses its shape without heat | loses its shape without heat | loses its shape without heat |
| diamond | C55H90 | holds its shape | holds its shape | holds its shape | bends but holds | bends but holds |
| silicon | H84Si50 | holds its shape | holds its shape | bends but holds | holds its shape | holds its shape |
| silver | Ag58 | loses its shape without heat | loses its shape without heat | loses its shape without heat | loses its shape without heat | loses its shape without heat |
| gold | Au48 | loses its shape without heat | loses its shape without heat | loses its shape without heat | loses its shape without heat | loses its shape without heat |
| silicon carbide | C23H82Si22 | holds its shape | holds its shape | holds its shape | bends but holds | bends but holds |
| silicon carbide | C20H68Si19 | holds its shape | holds its shape | holds its shape | holds its shape | holds its shape |
| lithium fluoride | Li22F22 | loses its shape without heat | loses its shape without heat | loses its shape without heat | loses its shape without heat | loses its shape without heat |